**Enthalpies of homolysis (calculated, gas phase, 298.15 K, ±0.02 eV)**

CC(=O)OCOC(=O)c1cccc(C(=O)O)c1:

bond	radicals formed	enthalpy of homolysis (eV)
C-H	CC(=O)OCOC(=O)c1[c]c(C(=O)O)ccc1 + hydrogen atom, [H]	4.999
C-H	CC(=O)OCOC(=O)c1cc[c]c(C(=O)O)c1 + hydrogen atom, [H]	4.960
C-H	CC(=O)OCOC(=O)c1[c]ccc(C(=O)O)c1 + hydrogen atom, [H]	4.957
C-H	CC(=O)OCOC(=O)c1c[c]cc(C(=O)O)c1 + hydrogen atom, [H]	4.922
O-H	CC(=O)OCOC(=O)c1cccc(C([O])=O)c1 + hydrogen atom, [H]	4.772
C-O	CC(=O)OCOC(=O)c1cccc([C]=O)c1 + hydroxyl radical, [OH]	4.766
C-C	CC(=O)OCO[C]=O + O=C(O)c1c[c]ccc1	4.679
C-C	CC(=O)OCOC(=O)c1c[c]ccc1 + O=[C]O	4.624
C-H	CC(=O)O[CH]OC(=O)c1cccc(C(=O)O)c1 + hydrogen atom, [H]	4.367
C-H	[CH2]C(=O)OCOC(=O)c1cccc(C(=O)O)c1 + hydrogen atom, [H]	4.274
C-O	CC(=O)OC[O] + O=[C]c1cccc(C(=O)O)c1	4.220
C-O	acetyl radical, C[C]=O + [O]COC(=O)c1cccc(C(=O)O)c1	4.194
C-C	methyl radical, [CH3] + O=[C]OCOC(=O)c1cccc(C(=O)O)c1	4.128
C-O	[CH2]OC(C)=O + [O]C(=O)c1cccc(C(=O)O)c1	3.932
C-O	CC([O])=O + [CH2]OC(=O)c1cccc(C(=O)O)c1	3.884

O=C[SiH2]C[N+](=O)[O-]:

bond	radicals formed	enthalpy of homolysis (eV)
C-H	O=C[SiH2][CH][N+](=O)[O-] + hydrogen atom, [H]	4.195
Si-H	O=C[SiH]C[N+](=O)[O-] + hydrogen atom, [H]	3.915
C-Si	O=C[SiH2] + [CH2][N+](=O)[O-]	3.629
C-H	O=[C][SiH2]C[N+](=O)[O-] + hydrogen atom, [H]	3.506
C-Si	formyl radical, [CH]=O + O=[N+]([O-])C[SiH2]	3.103
C-N	[CH2][SiH2]C=O + O=[N+][O-]	2.475

COc1nsnc1C(F)(F)F:

bond	radicals formed	enthalpy of homolysis (eV)
C-F	COc1nsnc1[C](F)F + fluorine atom, [F]	5.107
C-O	methoxy radical, C[O] + FC(F)(F)c1[c]nsn1	4.655
C-C	COc1[c]nsn1 + F[C](F)F	4.645
C-H	[CH2]Oc1nsnc1C(F)(F)F + hydrogen atom, [H]	4.330
C-O	methyl radical, [CH3] + [O]c1nsnc1C(F)(F)F	3.113

COc1ccc(CCl)cc1:

bond	radicals formed	enthalpy of homolysis (eV)
C-H	COc1c[c]c(CCl)cc1 + hydrogen atom, [H]	4.891
C-H	COc1[c]cc(CCl)cc1 + hydrogen atom, [H]	4.888
C-O	methoxy radical, C[O] + ClCc1cc[c]cc1	4.430
C-C	COc1cc[c]cc1 + [CH2]Cl	4.418
C-H	[CH2]Oc1ccc(CCl)cc1 + hydrogen atom, [H]	4.238
C-H	COc1ccc([CH]Cl)cc1 + hydrogen atom, [H]	3.745
C-Cl	[CH2]c1ccc(OC)cc1 + chlorine atom, [Cl]	3.105
C-O	methyl radical, [CH3] + [O]c1ccc(CCl)cc1	2.827

NC(=O)c1cc([N+](=O)[O-])[nH]n1:

bond	radicals formed	enthalpy of homolysis (eV)
C-H	NC(=O)c1[c]c([N+](=O)[O-])[nH]n1 + hydrogen atom, [H]	5.397
N-H	[NH]C(=O)c1cc([N+](=O)[O-])[nH]n1 + hydrogen atom, [H]	5.048
N-H	NC(=O)C1=N[N]C([N+](=O)[O-])=C1 + hydrogen atom, [H]	4.892
C-C	N[C]=O + O=[N+]([O-])c1c[c]n[nH]1	4.693
C-N	amino radical, [NH2] + O=[C]c1cc([N+](=O)[O-])[nH]n1	4.480
C-N	NC(=O)c1c[c][nH]n1 + O=[N+][O-]	3.268

O=C(CC1CNNC1)C1(CO)CCCS1:

bond	radicals formed	enthalpy of homolysis (eV)
O-H	[O]CC1(C(=O)CC2CNNC2)CCCS1 + hydrogen atom, [H]	4.660
C-H	O=C(CC1CNNC1)C1(CO)C[CH]CS1 + hydrogen atom, [H]	4.271
C-H	O=C(CC1CNNC1)C1(CO)[CH]CCS1 + hydrogen atom, [H]	4.206
C-H	O=C(C[C]1CNNC1)C1(CO)CCCS1 + hydrogen atom, [H]	4.152
C-O	[CH2]C1(C(=O)CC2CNNC2)CCCS1 + hydroxyl radical, [OH]	4.047
C-H	O=C(CC1CNNC1)C1([CH]O)CCCS1 + hydrogen atom, [H]	4.047
C-H	O=C(CC1[CH]NNC1)C1(CO)CCCS1 + hydrogen atom, [H]	3.999
C-H	O=C(CC1CNNC1)C1(CO)CC[CH]S1 + hydrogen atom, [H]	3.892
C-H	O=C([CH]C1CNNC1)C1(CO)CCCS1 + hydrogen atom, [H]	3.878
C-C	O=[C]C1(CO)CCCS1 + [CH2]C1CNNC1	3.583
C-C	[CH2]C(=O)C1(CO)CCCS1 + [CH]1CNNC1	3.498
C-C	O=[C]CC1CNNC1 + OC[C]1CCCS1	3.263
N-H	O=C(CC1C[N]NC1)C1(CO)CCCS1 + hydrogen atom, [H]	3.232
C-C	O=C(CC1CNNC1)[C]1CCCS1 + [CH2]O	2.906